Calculated reaction enthalpies from bond strengths (gas phase, 298.15 K, bond dissociation enthalpies in kcal/mol, ±0.5 kcal/mol)

C#CCCOP(OC)OC + F -> C#CF + CCOP(OC)OC
Broken: C-C in C#CCCOP(OC)OC 126.0, F-H in F 136.3
Formed: C-F in C#CF 129.6, C-H in CCOP(OC)OC 102.7
ΔH = 262.3 - 232.3 = 30.0 kcal/mol